A distorted molecule: computed forces (eV/Å, ±0.009) and positions (Å); atoms in the order of the SMILES, hydrogens last

**O=C(/C=C/CCl)COc1ccccc1**

Energy above the relaxed shape: 5.61 eV

25
forces, positions
O 2.10 0.25 5.83 -0.46 1.06 -2.99
C -1.08 -0.21 -4.22 0.11 1.07 -1.79
C 10.90 -4.60 -0.08 -0.42 1.77 -0.53
C -11.16 5.42 0.60 -1.51 2.28 -0.59
C -0.09 -9.88 0.54 -2.24 3.05 0.58
Cl 0.48 0.31 0.78 -1.37 3.13 2.05
C 1.65 3.94 4.92 1.51 0.44 -1.83
O -1.25 2.59 -5.38 2.12 0.00 -0.26
C 0.73 -2.35 3.24 1.29 -0.92 0.14
C -5.36 -3.10 -1.74 0.41 -1.69 -0.49
C 2.02 3.38 -2.89 -0.41 -2.82 0.20
C -3.36 -6.36 3.29 -0.02 -2.95 1.46
C -0.87 1.25 -4.70 0.96 -2.27 2.16
C -0.66 0.44 0.22 1.62 -1.32 1.46
H -1.81 -0.34 -1.82 0.35 1.85 0.36
H 1.36 -0.22 0.81 -2.23 2.25 -1.46
H 2.80 1.46 -0.20 -3.29 2.39 0.75
H -2.31 7.19 -2.31 -2.59 3.86 0.27
H 0.32 -2.50 -1.62 1.58 -0.32 -2.50
H -1.05 -0.73 -0.41 2.30 1.23 -1.94
H 1.15 0.58 -0.12 -0.12 -1.55 -1.44
H 1.16 0.78 1.01 -1.18 -3.39 -0.39
H 1.65 3.34 -1.00 -0.57 -4.02 1.99
H 1.36 -1.30 4.41 1.27 -2.63 3.01
H 1.32 0.67 0.83 2.37 -0.74 1.89